**Vibrations, calculated (isolated molecules, harmonic)**

CC(C)(C)/C=C\C=N/C1CCC1, C11H19N

Frequencies (harmonic, cm-1): 16, 47, 83, 95, 146, 171, 207, 236, 241, 270, 280, 296, 350, 379, 386, 418, 444, 537, 602, 627, 718, 749, 760, 780, 793, 912, 918, 935, 947, 950, 951, 958, 966, 977, 1004, 1052, 1057, 1062, 1104, 1117, 1157, 1202, 1240, 1246, 1248, 1254, 1257, 1260, 1275, 1285, 1320, 1366, 1389, 1404, 1405, 1434, 1453, 1480, 1487, 1491, 1492, 1492, 1512, 1512, 1517, 1524, 1633, 1678, 3026, 3027, 3033, 3036, 3060, 3069, 3073, 3104, 3106, 3107, 3112, 3116, 3126, 3127, 3130, 3131, 3139, 3155, 3184
Zero-point energy: 175.0 kcal/mol
Entropy at 298.15 K (vibrations below 60 cm^-1 counted as 60): 476.7 J/(mol K)
Rotational constants (GHz): 2.603, 0.351, 0.339

CC(C)(C)/C=C/C=N/[C@@H]1CO1, C9H15NO

Frequencies (harmonic, cm-1): 42, 60, 86, 103, 185, 201, 233, 255, 280, 292, 306, 345, 352, 383, 454, 486, 514, 524, 669, 774, 811, 862, 875, 946, 948, 959, 963, 975, 999, 1026, 1050, 1051, 1097, 1118, 1156, 1171, 1187, 1232, 1244, 1288, 1295, 1315, 1332, 1389, 1398, 1403, 1408, 1429, 1486, 1492, 1494, 1510, 1511, 1524, 1526, 1672, 1705, 3026, 3028, 3033, 3074, 3103, 3106, 3109, 3110, 3111, 3113, 3113, 3115, 3166, 3192, 3211
Zero-point energy: 141.5 kcal/mol
Entropy at 298.15 K (vibrations below 60 cm^-1 counted as 60): 456.5 J/(mol K)
Rotational constants (GHz): 3.024, 0.374, 0.367

CC(C)(C)/C=C/C=N\[C@@H]1CO1, C9H15NO

Frequencies (harmonic, cm-1): 31, 44, 86, 109, 155, 202, 233, 279, 291, 300, 308, 328, 355, 374, 448, 470, 533, 576, 718, 773, 800, 852, 862, 948, 949, 960, 963, 966, 978, 1014, 1049, 1050, 1081, 1116, 1148, 1157, 1173, 1232, 1243, 1288, 1305, 1318, 1338, 1397, 1400, 1404, 1427, 1441, 1486, 1491, 1494, 1510, 1511, 1526, 1528, 1670, 1703, 3026, 3027, 3033, 3094, 3102, 3104, 3108, 3110, 3110, 3114, 3114, 3115, 3144, 3213, 3237
Zero-point energy: 141.6 kcal/mol
Entropy at 298.15 K (vibrations below 60 cm^-1 counted as 60): 455.3 J/(mol K)
Rotational constants (GHz): 2.411, 0.478, 0.445

CC(C)(C)/C=C\C=N\[C@@H]1CO1, C9H15NO

Frequencies (harmonic, cm-1): 44, 56, 81, 123, 193, 201, 219, 254, 267, 298, 305, 339, 382, 384, 430, 459, 554, 637, 670, 756, 776, 814, 874, 918, 950, 951, 963, 971, 1002, 1024, 1056, 1058, 1097, 1116, 1142, 1158, 1178, 1245, 1248, 1253, 1288, 1311, 1362, 1403, 1403, 1407, 1431, 1448, 1487, 1491, 1491, 1511, 1512, 1524, 1524, 1648, 1692, 3026, 3032, 3036, 3103, 3105, 3106, 3111, 3112, 3120, 3127, 3135, 3138, 3166, 3180, 3211
Zero-point energy: 141.7 kcal/mol
Entropy at 298.15 K (vibrations below 60 cm^-1 counted as 60): 454.0 J/(mol K)
Rotational constants (GHz): 2.357, 0.506, 0.471

CC(C)(C)/C=C/C=N/CCl, C8H14ClN

Frequencies (harmonic, cm-1): 30, 57, 75, 108, 176, 230, 241, 251, 281, 294, 307, 350, 359, 407, 449, 486, 517, 602, 758, 780, 864, 947, 948, 961, 964, 980, 999, 1022, 1050, 1052, 1077, 1177, 1221, 1240, 1244, 1293, 1316, 1324, 1334, 1396, 1398, 1404, 1430, 1487, 1492, 1494, 1505, 1511, 1511, 1526, 1670, 1706, 3009, 3027, 3028, 3034, 3034, 3104, 3106, 3110, 3111, 3112, 3114, 3115, 3142, 3198
Zero-point energy: 129.4 kcal/mol
Entropy at 298.15 K (vibrations below 60 cm^-1 counted as 60): 454.2 J/(mol K)
Rotational constants (GHz): 3.215, 0.321, 0.317

CC(C)(C)/C=C/C=N\CCl, C8H14ClN

Frequencies (harmonic, cm-1): 30, 51, 100, 116, 165, 215, 233, 275, 285, 304, 315, 341, 355, 414, 446, 521, 542, 656, 733, 779, 860, 947, 949, 960, 961, 964, 999, 1009, 1017, 1050, 1053, 1155, 1222, 1235, 1243, 1305, 1318, 1323, 1342, 1398, 1403, 1413, 1430, 1486, 1492, 1494, 1510, 1511, 1518, 1526, 1660, 1694, 3027, 3028, 3033, 3068, 3104, 3106, 3108, 3109, 3111, 3113, 3113, 3116, 3166, 3206
Zero-point energy: 129.7 kcal/mol
Entropy at 298.15 K (vibrations below 60 cm^-1 counted as 60): 449.5 J/(mol K)
Rotational constants (GHz): 2.090, 0.483, 0.439